**Conformers, computed (isolated molecules, atoms numbered as in the SMILES, hydrogens last, machine-learned potential, ±0.4 kJ/mol)**

C=CC/C(=N/C)C1CCC1:

conformer: shape | energy above the lowest (kJ/mol)
1: C1-C2-C3-C4 120°; C2-C3-C4-N5 109°; C3-C4-C7-C8 -15° | 0.00
2: C1-C2-C3-C4 -16°; C2-C3-C4-N5 115°; C3-C4-C7-C8 -6° | 1.45
3: C1-C2-C3-C4 -20°; C2-C3-C4-N5 97°; C3-C4-C7-C8 116° | 1.76
4: C1-C2-C3-C4 111°; C2-C3-C4-N5 -116°; C3-C4-C7-C8 122° | 2.73
5: C1-C2-C3-C4 -128°; C2-C3-C4-N5 5°; C3-C4-C7-C8 -112° | 2.74

C=CC/C(=N\C)C1CCC1:

1: C1-C2-C3-C4 -8°; C2-C3-C4-N5 88°; C3-C4-C7-C8 -178° | 0.00
2: C1-C2-C3-C4 -1°; C2-C3-C4-N5 72°; C3-C4-C7-C8 67° | 3.02
3: C1-C2-C3-C4 121°; C2-C3-C4-N5 -82°; C3-C4-C7-C8 -70° | 3.69
4: C1-C2-C3-C4 121°; C2-C3-C4-N5 88°; C3-C4-C7-C8 173° | 4.16
5: C1-C2-C3-C4 -122°; C2-C3-C4-N5 89°; C3-C4-C7-C8 180° | 4.49

C=CC/C(=N\C)OC(C)=O:

1: C1-C2-C3-C4 117°; C2-C3-C4-N5 149°; C3-C4-O7-C8 -65°; C4-O7-C8-C9 174° | 0.00
2: C1-C2-C3-C4 -125°; C2-C3-C4-N5 67°; C3-C4-O7-C8 67°; C4-O7-C8-C9 -178° | 1.10
3: C1-C2-C3-C4 119°; C2-C3-C4-N5 -89°; C3-C4-O7-C8 77°; C4-O7-C8-C9 -180° | 2.23